Geometry and vibrations (calculated, gas phase, Å, at the energy minimum)

CC(=O)C[C@H]1CS1, C5H8OS

15
CC(=O)C[C@H]1CS1 C5H8OS
H -0.96 -1.11 -0.86
H -1.14 1.78 2.35
H -0.51 0.56 -1.14
H 2.81 -1.25 -0.94
C -0.49 -0.24 -0.39
C 1.79 -1.04 -1.27
H -0.59 2.27 0.68
H 1.35 -1.93 -1.72
C -1.16 1.58 1.29
H 1.80 -0.26 -2.03
O 1.42 -0.51 1.03
C -1.23 0.18 0.84
H -1.29 -0.57 1.63
C 0.96 -0.59 -0.09
S -2.77 1.11 0.61

Harmonic vibrations (cm^-1): 29, 76, 100, 141, 275, 331, 415, 473, 574, 642, 719, 833, 840, 912, 924, 976, 999, 1050, 1069, 1145, 1191, 1202, 1244, 1348, 1397, 1415, 1458, 1475, 1486, 1492, 1774, 3037, 3046, 3078, 3116, 3135, 3166, 3178, 3233
Zero-point energy: 317.0 kJ/mol
Entropy at 298.15 K (vibrations below 60 cm^-1 counted as 60): 376.8 J/(mol K)
Rotational constants (GHz): 5.990, 1.089, 0.984

CC(=O)O[C@H]1CS1, C4H6O2S

13
CC(=O)O[C@H]1CS1 C4H6O2S
H 1.15 1.47 1.90
H -0.54 1.27 2.36
H 0.61 -2.63 -1.99
O 0.31 -0.09 0.13
C -0.21 1.16 0.27
O -0.85 1.70 -0.58
S -1.53 -1.73 -1.09
C 0.13 1.72 1.62
H 0.60 -2.61 -0.15
C 0.24 -2.18 -1.08
C -0.02 -0.73 -1.07
H 0.14 -0.13 -1.94
H -0.02 2.79 1.61

Harmonic vibrations (cm^-1): 55, 74, 97, 191, 335, 402, 450, 597, 634, 684, 704, 864, 926, 958, 1005, 1050, 1070, 1071, 1159, 1213, 1259, 1381, 1413, 1481, 1483, 1488, 1820, 3067, 3139, 3145, 3184, 3202, 3237
Zero-point energy: 256.2 kJ/mol
Entropy at 298.15 K (vibrations below 60 cm^-1 counted as 60): 367.7 J/(mol K)
Rotational constants (GHz): 5.152, 1.327, 1.207

CO[C@H]1CS1, C3H6OS

11
CO[C@H]1CS1 C3H6OS
H -0.06 0.63 -2.13
C -0.09 -1.10 1.51
H -0.73 -1.15 -0.61
H -0.32 1.85 -0.86
H -0.44 -2.11 1.70
C -0.23 -0.55 0.16
O 0.81 0.22 -0.30
S -1.40 0.17 1.37
H 1.28 1.67 -1.61
H 0.79 -0.78 2.05
C 0.39 1.15 -1.28

Harmonic vibrations (cm^-1): 122, 196, 252, 409, 489, 647, 669, 883, 927, 1013, 1068, 1101, 1152, 1184, 1222, 1270, 1391, 1472, 1492, 1500, 1514, 3017, 3085, 3125, 3139, 3160, 3237
Zero-point energy: 231.7 kJ/mol
Entropy at 298.15 K (vibrations below 60 cm^-1 counted as 60): 316.1 J/(mol K)
Rotational constants (GHz): 8.582, 2.935, 2.384

COc1ccc([C@H]2CS2)cc1, C9H10OS

21
COc1ccc([C@H]2CS2)cc1 C9H10OS
H -0.47 -3.14 -1.24
H -1.93 3.32 0.38
C 0.13 1.63 0.05
C -0.75 -0.60 0.07
H 2.23 1.80 0.44
H -1.60 -1.27 -0.03
C 1.40 1.12 0.34
S 1.86 -3.48 -0.52
O 0.06 2.98 -0.09
H 0.75 -2.92 1.58
C 1.57 -0.24 0.49
C 0.68 -2.59 0.55
H 2.56 -0.64 0.69
H -1.57 3.14 -1.36
C 0.50 -1.13 0.35
H -1.05 4.60 -0.49
C -0.95 0.77 -0.09
C 0.06 -3.55 -0.39
C -1.20 3.53 -0.41
H -1.94 1.14 -0.31
H -0.34 -4.48 0.00

Harmonic vibrations (cm^-1): 12, 67, 112, 143, 202, 257, 279, 349, 399, 423, 476, 517, 558, 633, 660, 676, 740, 755, 823, 834, 849, 929, 949, 968, 980, 1031, 1066, 1080, 1096, 1126, 1150, 1183, 1194, 1214, 1244, 1285, 1333, 1338, 1377, 1446, 1480, 1485, 1507, 1518, 1557, 1626, 1664, 3022, 3090, 3133, 3142, 3159, 3179, 3184, 3207, 3221, 3229
Zero-point energy: 443.5 kJ/mol
Entropy at 298.15 K (vibrations below 60 cm^-1 counted as 60): 419.2 J/(mol K)
Rotational constants (GHz): 3.168, 0.445, 0.407

CS[C@H]1CS1, C3H6S2

11
CS[C@H]1CS1 C3H6S2
C 1.01 1.38 1.10
H -1.11 -1.84 -0.04
H 1.39 0.25 -0.74
H -2.27 -1.37 -1.31
H 0.21 1.97 1.53
C -1.25 -1.25 -0.94
H -0.55 -1.57 -1.71
H 1.98 1.85 1.06
C 0.64 0.45 0.01
S 1.00 -0.36 1.60
S -1.04 0.50 -0.56

Harmonic vibrations (cm^-1): 83, 172, 182, 298, 371, 631, 654, 728, 759, 924, 960, 979, 1003, 1075, 1112, 1154, 1288, 1356, 1474, 1478, 1489, 3043, 3134, 3135, 3150, 3155, 3232
Zero-point energy: 221.4 kJ/mol
Entropy at 298.15 K (vibrations below 60 cm^-1 counted as 60): 334.4 J/(mol K)
Rotational constants (GHz): 6.332, 2.173, 1.755

FC(F)(F)O[C@H]1CS1, C3H3F3OS

11
FC(F)(F)O[C@H]1CS1 C3H3F3OS
C -0.63 -0.08 -0.12
C -1.49 -0.98 0.66
F 1.44 1.75 0.26
S -1.47 0.74 1.24
F 2.81 0.18 -0.29
O 0.74 -0.36 0.01
C 1.57 0.62 -0.43
F 1.36 0.91 -1.71
H -0.92 0.23 -1.11
H -2.42 -1.32 0.20
H -0.99 -1.69 1.30

Harmonic vibrations (cm^-1): 38, 94, 177, 293, 379, 434, 482, 599, 636, 660, 697, 707, 857, 926, 967, 1055, 1073, 1156, 1211, 1222, 1269, 1309, 1398, 1483, 3141, 3189, 3240
Zero-point energy: 171.6 kJ/mol
Entropy at 298.15 K (vibrations below 60 cm^-1 counted as 60): 362.3 J/(mol K)
Rotational constants (GHz): 3.745, 1.083, 1.011